## Tautomers (calculated, gas phase, 298.15 K, machine-learned potential, ±0.02 eV)

| tautomer A | tautomer B | ΔH (A to B) (eV) | ΔG (A to B) (eV) | B at equilibrium (%) |
| --- | --- | --- | --- | --- |
| C=CC(=O)OCNC(C)=O | C=CC(=O)OCNC(=C)O | 1.074 | 1.139 | <1 |
| C=CC(=O)OCNC(C)=O | C=CC(=O)OCN=C(C)O | 0.583 | 0.637 | <1 |
| CC(C)(Cl)CC(=O)O | CC(C)(Cl)C=C(O)O | 1.006 | 1.015 | <1 |
| O=C(CB(O)O)OP(=O)(O)O | O=P(O)(O)OC(O)=CB(O)O | 0.936 | 0.922 | <1 |
| NCc1ccoc1N | N=C1OC=CC1CN | 0.197 | 0.203 | <1 |
| CC(=O)Nc1ccncc1-c1ccccc1 | C=C(O)Nc1ccncc1-c1ccccc1 | 1.014 | 1.053 | <1 |
| CC(=O)Nc1ccncc1-c1ccccc1 | CC(=O)N=c1cc[nH]cc1-c1ccccc1 | 0.762 | 0.779 | <1 |
| CC(=O)Nc1ccncc1-c1ccccc1 | C=C(O)N=c1cc[nH]cc1-c1ccccc1 | 1.525 | 1.571 | <1 |
| CC(=O)Nc1ccncc1-c1ccccc1 | CC(O)=Nc1ccncc1-c1ccccc1 | 0.400 | 0.447 | <1 |
| CC(=O)c1coc(S(C)(=O)=O)n1 | C=C(O)c1coc(S(C)(=O)=O)n1 | 0.446 | 0.474 | <1 |
| CN(C)C1CCN(C(C)(C)C)C(=O)C1 | CN(C)C1C=C(O)N(C(C)(C)C)CC1 | 1.000 | 1.006 | <1 |
| O=C(O)Cc1cccc(P(=O)(O)O)c1 | O=P(O)(O)c1cccc(C=C(O)O)c1 | 0.905 | 0.902 | <1 |
| COC(=O)C1CCN(C2CC2)C(=O)C1 | COC(O)=C1C=C(O)N(C2CC2)CC1 | 1.924 | 1.912 | <1 |
| COC(=O)C1CCN(C2CC2)C(=O)C1 | COC(=O)C1C=C(O)N(C2CC2)CC1 | 0.907 | 0.923 | <1 |
| COC(=O)C1CCN(C2CC2)C(=O)C1 | COC(O)=C1CCN(C2CC2)C(=O)C1 | 1.171 | 1.151 | <1 |
| N#CC1CC(Br)CCC1=O | N#CC1CC(Br)CC=C1O | 0.378 | 0.372 | <1 |
| N#CC1CC(Br)CCC1=O | N#CC1=C(O)CCC(Br)C1 | 0.036 | 0.043 | 16 |
| NC(=O)C1CCC(=O)C(S)C1 | NC(=O)C1CCC(O)=C(S)C1 | 0.177 | 0.177 | <1 |
| NC(=O)C1CCC(=O)C(S)C1 | N=C(O)C1C=C(S)C(O)CC1 | 0.961 | 0.999 | <1 |
| NC(=O)C1CCC(=O)C(S)C1 | NC(O)=C1CCC(=O)C(S)C1 | 1.010 | 1.027 | <1 |
| NC(=O)C1CCC(=O)C(S)C1 | NC(O)=C1CCC(O)=C(S)C1 | 1.220 | 1.230 | <1 |